Computed electron affinities of radicals (gas phase, 298.15 K, machine-learned potential, ±0.5 kcal/mol)

radical: anion; electron affinity (kcal/mol)
[CH2]C(=O)NC(C)(C)CC(C)(C)C: [CH2-]C(=O)NC(C)(C)CC(C)(C)C; 37.6
CC(=O)[N]C(C)(C)CC(C)(C)C: CC(=O)[N-]C(C)(C)CC(C)(C)C; 63.0